Conformers of NC[C@]1(NC[C@H]2CCNC2)N[C@@](C(=O)O)(C(F)F)[C@H](C(=O)O)O1 (computed, gas phase, atoms numbered as in the SMILES, hydrogens last, ±0.4 kJ/mol)

{"conformer": "1", "shape": "H24-N1-C2-C3 -172°; N1-C2-C3-N4 -171°; C2-C3-N4-C5 178°; C3-N4-C5-C6 -176°; N4-C5-C6-C7 -177°; hydrogen bond N1-H···O21 2.11 Å; hydrogen bond O15-H···N1 1.63 Å", "energy_above_the_lowest_kj_per_mol": 0.0}
{"conformer": "2", "shape": "H24-N1-C2-C3 -172°; N1-C2-C3-N4 175°; C2-C3-N4-C5 -59°; C3-N4-C5-C6 -177°; N4-C5-C6-C7 -57°; hydrogen bond N1-H···O21 2.19 Å; hydrogen bond N11-H···N1 2.20 Å", "energy_above_the_lowest_kj_per_mol": 7.7}
{"conformer": "3", "shape": "H24-N1-C2-C3 -84°; N1-C2-C3-N4 -174°; C2-C3-N4-C5 175°; C3-N4-C5-C6 172°; N4-C5-C6-C7 -64°; hydrogen bond O22-H···N1 1.80 Å", "energy_above_the_lowest_kj_per_mol": 9.6}
{"conformer": "4", "shape": "H24-N1-C2-C3 -176°; N1-C2-C3-N4 176°; C2-C3-N4-C5 81°; C3-N4-C5-C6 -178°; N4-C5-C6-C7 -179°; hydrogen bond N11-H···N1 2.25 Å", "energy_above_the_lowest_kj_per_mol": 15.8}
{"conformer": "5", "shape": "H24-N1-C2-C3 76°; N1-C2-C3-N4 -170°; C2-C3-N4-C5 -67°; C3-N4-C5-C6 -170°; N4-C5-C6-C7 179°; hydrogen bond O15-H···N1 1.84 Å", "energy_above_the_lowest_kj_per_mol": 16.8}